Conformers of OCC/C=C(\O)CCO, computed (gas phase, atoms numbered as in the SMILES, hydrogens last, machine-learned potential, ±0.1 kcal/mol)

conformer	shape	ΔE (kcal/mol)
1	H10-O1-C2-C3 -164°; O1-C2-C3-C4 72°; C2-C3-C4-C5 -76°; C4-C5-O6-H16 24°; C4-C5-C7-C8 -123°; hydrogen bond O6-H···O1 1.80 Å	0.00
2	H10-O1-C2-C3 164°; O1-C2-C3-C4 -72°; C2-C3-C4-C5 74°; C4-C5-O6-H16 -24°; C4-C5-C7-C8 -105°; hydrogen bond O6-H···O1 1.82 Å	0.62
3	H10-O1-C2-C3 -162°; O1-C2-C3-C4 73°; C2-C3-C4-C5 -75°; C4-C5-O6-H16 22°; C4-C5-C7-C8 -13°; hydrogen bond O6-H···O1 1.82 Å	1.99
4	H10-O1-C2-C3 -163°; O1-C2-C3-C4 73°; C2-C3-C4-C5 -75°; C4-C5-O6-H16 24°; C4-C5-C7-C8 118°; hydrogen bond O6-H···O1 1.83 Å	2.29
5	H10-O1-C2-C3 -75°; O1-C2-C3-C4 71°; C2-C3-C4-C5 -7°; C4-C5-O6-H16 165°; C4-C5-C7-C8 -125°; hydrogen bond O6-H···O9 1.86 Å	2.33